A relaxed molecule: calculated positions (Å); atoms in the order of the SMILES, hydrogens last

11
C5H3ClO2
O -2.491 0.201 -0.141
C -1.278 0.102 -0.049
C -0.570 0.012 1.228
C 0.763 -0.089 1.265
O 1.554 -0.122 0.156
C 0.936 -0.047 -1.036
Cl 2.061 -0.112 -2.318
C -0.390 0.061 -1.210
H -1.136 0.032 2.146
H 1.361 -0.156 2.159
H -0.807 0.117 -2.202

Bonds of each atom but hydrogen, with their lengths:
O1: C2 1.221
C2: O1 1.221, C3 1.463, C8 1.462
C3: C2 1.463, C4 1.337, H9 1.079
C4: C3 1.337, O5 1.363, H10 1.078
O5: C4 1.363, C6 1.345
C6: O5 1.345, Cl7 1.707, C8 1.342
Cl7: C6 1.707
C8: C2 1.462, C6 1.342, H11 1.078

Double bond: O1=C2
Aromatic bonds: C2:C3, C2:C8, C3:C4, C4:O5, O5:C6, C6:C8

SMILES: O=c1ccoc(Cl)c1